**Conformers of O=C(N[C@H]1C[C@]23CCCC[C@H]2CNC[C@@H]13)c1ccno1, calculated (isolated molecules, atoms numbered as in the SMILES, hydrogens last, ±0.4 kJ/mol)**

conformer,shape,ΔE (kJ/mol)
1,O1-C2-N3-C4 3°; C2-N3-C4-C5 -167°; O1-C2-C16-C17 1°; C5 on C6 axial; C15 on C6 equatorial; C12 on C11 axial; C5 on C6 equatorial; C7 on C6 axial; C10 on C11 equatorial; C4 on C15 equatorial,0.00
2,O1-C2-N3-C4 1°; C2-N3-C4-C5 -173°; O1-C2-C16-C17 -1°,13.50
3,O1-C2-N3-C4 0°; C2-N3-C4-C5 83°; O1-C2-C16-C17 1°,15.50
4,O1-C2-N3-C4 -2°; C2-N3-C4-C5 149°; O1-C2-C16-C17 -2°,17.39
5,O1-C2-N3-C4 3°; C2-N3-C4-C5 -167°; O1-C2-C16-C17 1°,17.95